Conformers (calculated, gas phase, atoms numbered as in the SMILES, hydrogens last, machine-learned potential, ±0.4 kJ/mol):

NC(=O)n1ncc(NC(=O)N[C@@H]2CCCOC2)c1F:

| conformer | shape | ΔE (kJ/mol) |
| --- | --- | --- |
| 1 | H20-N1-C2-O3 2°; N1-C2-N4-N5 1°; C6-C7-N8-C9 10°; C7-N8-C9-O10 -3°; N8-C9-N11-C12 170°; N11 on C12 equatorial | 0.00 |
| 2 | H20-N1-C2-O3 -179°; N1-C2-N4-N5 0°; C6-C7-N8-C9 74°; C7-N8-C9-O10 -170°; N8-C9-N11-C12 175°; N11 on C12 equatorial | 0.69 |
| 3 | H20-N1-C2-O3 176°; N1-C2-N4-N5 3°; C6-C7-N8-C9 10°; C7-N8-C9-O10 -6°; N8-C9-N11-C12 14°; N11 on C12 equatorial | 2.69 |
| 4 | H20-N1-C2-O3 -179°; N1-C2-N4-N5 -1°; C6-C7-N8-C9 -8°; C7-N8-C9-O10 5°; N8-C9-N11-C12 -170°; N11 on C12 equatorial | 5.01 |
| 5 | H20-N1-C2-O3 180°; N1-C2-N4-N5 0°; C6-C7-N8-C9 9°; C7-N8-C9-O10 -5°; N8-C9-N11-C12 25°; N11 on C12 axial | 7.77 |

COC(=O)c1cnc(NC(C)=O)nc1:

| conformer | shape | ΔE (kJ/mol) |
| --- | --- | --- |
| 1 | C1-O2-C3-O4 0°; O2-C3-C5-C6 179°; N7-C8-N9-C10 -1°; C8-N9-C10-C11 -1° | 0.00 |
| 2 | C1-O2-C3-O4 0°; O2-C3-C5-C6 0°; N7-C8-N9-C10 0°; C8-N9-C10-C11 -1° | 0.13 |

O=C(CF)CCF:

| conformer | shape | ΔE (kJ/mol) |
| --- | --- | --- |
| 1 | O1-C2-C3-F4 -179°; O1-C2-C5-C6 -1°; C2-C5-C6-F7 -178° | 0.00 |
| 2 | O1-C2-C3-F4 157°; O1-C2-C5-C6 123°; C2-C5-C6-F7 -56° | 3.43 |
| 3 | O1-C2-C3-F4 1°; O1-C2-C5-C6 69°; C2-C5-C6-F7 65° | 6.74 |
| 4 | O1-C2-C3-F4 -176°; O1-C2-C5-C6 98°; C2-C5-C6-F7 179° | 6.78 |
| 5 | O1-C2-C3-F4 0°; O1-C2-C5-C6 0°; C2-C5-C6-F7 -180° | 8.44 |

c1cc2cnc(OC[C@@H]3N[C@@H]4NCNC[C@H]4CS3)cc2[nH]1:

| conformer | shape | ΔE (kJ/mol) |
| --- | --- | --- |
| 1 | N5-C6-O7-C8 -1°; C6-O7-C8-C9 -81°; O7-C8-C9-N10 -57°; C8 on C9 equatorial; N12 on C11 equatorial; C15 on C16 equatorial; N10 on C11 equatorial; C17 on C16 equatorial | 0.00 |
| 2 | N5-C6-O7-C8 3°; C6-O7-C8-C9 179°; O7-C8-C9-N10 -62°; C8 on C9 equatorial; N12 on C11 equatorial; C15 on C16 equatorial; N10 on C11 equatorial; C17 on C16 equatorial | 0.83 |
| 3 | N5-C6-O7-C8 3°; C6-O7-C8-C9 79°; O7-C8-C9-N10 -169°; C8 on C9 equatorial; N12 on C11 equatorial; C15 on C16 equatorial; N10 on C11 equatorial; C17 on C16 equatorial | 5.25 |
| 4 | N5-C6-O7-C8 26°; C6-O7-C8-C9 91°; O7-C8-C9-N10 -53° | 16.84 |
| 5 | N5-C6-O7-C8 0°; C6-O7-C8-C9 -179°; O7-C8-C9-N10 -174° | 24.38 |

c1cc2cnc(OC[C@@H]3N[C@H]4NCNC[C@@H]4CS3)cc2[nH]1:

| conformer | shape | ΔE (kJ/mol) |
| --- | --- | --- |
| 1 | N5-C6-O7-C8 1°; C6-O7-C8-C9 180°; O7-C8-C9-N10 72°; C8 on C9 axial; N12 on C11 equatorial; C15 on C16 equatorial; N10 on C11 equatorial; C17 on C16 equatorial | 0.00 |
| 2 | N5-C6-O7-C8 -1°; C6-O7-C8-C9 -179°; O7-C8-C9-N10 61° | 1.28 |
| 3 | N5-C6-O7-C8 -4°; C6-O7-C8-C9 96°; O7-C8-C9-N10 -63°; hydrogen bond N10-H···N5 2.24 Å | 2.82 |
| 4 | N5-C6-O7-C8 3°; C6-O7-C8-C9 77°; O7-C8-C9-N10 -179° | 6.35 |
| 5 | N5-C6-O7-C8 6°; C6-O7-C8-C9 135°; O7-C8-C9-N10 57° | 7.02 |

NC[C@@H]1C(=O)N[C@@H]1c1ccco1:

| conformer | shape | ΔE (kJ/mol) |
| --- | --- | --- |
| 1 | H13-N1-C2-C3 173°; N1-C2-C3-C4 178°; N6-C7-C8-C9 -11° | 0.00 |
| 2 | H13-N1-C2-C3 177°; N1-C2-C3-C4 -74°; N6-C7-C8-C9 -8° | 1.00 |
| 3 | H13-N1-C2-C3 61°; N1-C2-C3-C4 177°; N6-C7-C8-C9 -10° | 1.58 |
| 4 | H13-N1-C2-C3 170°; N1-C2-C3-C4 173°; N6-C7-C8-C9 141° | 2.48 |
| 5 | H13-N1-C2-C3 60°; N1-C2-C3-C4 -75°; N6-C7-C8-C9 145° | 2.70 |